# Computed conformers (gas phase, atoms numbered as in the SMILES, hydrogens last, from a machine-learned potential, ±0.004 eV)

## O=C[C@H]1CC[C@@H](Cl)N1

conformer,shape,ΔE (eV)
1,O1-C2-C3-C4 -129°,0.000
2,O1-C2-C3-C4 38°,0.051
3,O1-C2-C3-C4 111°,0.113
4,O1-C2-C3-C4 33°,0.196

16
O=C[C@H]1CC[C@@H](Cl)N1 conformer 1, 0.000 eV
O -2.515 1.101 0.537
C -1.863 0.839 -0.442
C -0.835 -0.266 -0.491
C 0.525 0.210 -1.046
C 1.534 -0.421 -0.083
C 0.759 -0.441 1.218
Cl 0.828 1.257 1.957
N -0.544 -0.827 0.824
H -2.007 1.393 -1.388
H -1.259 -1.039 -1.142
H 0.596 1.296 -0.994
H 0.679 -0.094 -2.077
H 2.467 0.128 -0.008
H 1.744 -1.453 -0.368
H 1.161 -1.069 2.004
H -1.267 -0.613 1.499

16
O=C[C@H]1CC[C@@H](Cl)N1 conformer 2, 0.051 eV
O -1.951 -0.422 1.976
C -1.816 -0.038 0.843
C -0.607 0.752 0.361
C 0.709 0.260 0.993
C 1.540 -0.257 -0.194
C 0.513 -0.431 -1.294
Cl -0.301 -2.091 -1.080
N -0.380 0.640 -1.078
H -2.604 -0.207 0.085
H -0.816 1.795 0.613
H 1.222 1.059 1.520
H 0.489 -0.527 1.710
H 2.073 -1.178 0.020
H 2.255 0.497 -0.524
H 0.893 -0.467 -2.308
H -1.217 0.614 -1.644

16
O=C[C@H]1CC[C@@H](Cl)N1 conformer 3, 0.113 eV
O 1.312 1.460 2.611
C 1.253 1.063 1.475
C 0.189 0.123 0.961
C -0.753 0.847 -0.008
C -1.207 -0.281 -0.930
C 0.059 -1.109 -1.081
Cl 0.999 -0.514 -2.550
N 0.781 -0.905 0.119
H 1.984 1.374 0.706
H -0.359 -0.284 1.815
H -0.193 1.588 -0.582
H -1.565 1.347 0.511
H -1.607 0.057 -1.880
H -1.956 -0.896 -0.425
H -0.107 -2.156 -1.308
H 1.172 -1.715 0.565

16
O=C[C@H]1CC[C@@H](Cl)N1 conformer 4, 0.196 eV
O -1.425 -0.313 2.481
C -1.616 0.037 1.344
C -0.556 0.697 0.478
C 0.868 0.182 0.789
C 1.397 -0.291 -0.569
C 0.126 -0.568 -1.360
Cl -0.491 -2.213 -0.934
N -0.834 0.418 -0.938
H -2.597 -0.079 0.854
H -0.655 1.769 0.658
H 0.807 -0.635 1.504
H 1.494 0.956 1.224
H 1.929 0.516 -1.077
H 2.057 -1.152 -0.503
H 0.244 -0.567 -2.438
H -0.749 1.243 -1.513

## O=C[C@H]1CC[C@H](NC(=O)c2ccccc2)[C@H]2CCCCCC[C@H]2C1

conformer,shape,ΔE (eV)
1,O1-C2-C3-C4 -1°; C5-C6-N7-C8 82°; C6-N7-C8-O9 -2°; N7-C8-C10-C11 24°,0.000
2,O1-C2-C3-C4 -126°; C5-C6-N7-C8 -64°; C6-N7-C8-O9 7°; N7-C8-C10-C11 155°,0.027
3,O1-C2-C3-C4 -1°; C5-C6-N7-C8 148°; C6-N7-C8-O9 0°; N7-C8-C10-C11 156°,0.027
4,O1-C2-C3-C4 115°; C5-C6-N7-C8 -64°; C6-N7-C8-O9 6°; N7-C8-C10-C11 155°,0.054
5,O1-C2-C3-C4 6°; C5-C6-N7-C8 83°; C6-N7-C8-O9 4°; N7-C8-C10-C11 23°,0.065

## O=C[C@H]1CC[C@H](NC(=O)c2ccccc2)[C@H]2CCCCCC[C@@H]2C1

conformer,shape,ΔE (eV)
1,O1-C2-C3-C4 -129°; C5-C6-N7-C8 79°; C6-N7-C8-O9 -2°; N7-C8-C10-C11 25°,0.000
2,O1-C2-C3-C4 -125°; C5-C6-N7-C8 -63°; C6-N7-C8-O9 5°; N7-C8-C10-C11 -154°,0.031
3,O1-C2-C3-C4 0°; C5-C6-N7-C8 137°; C6-N7-C8-O9 0°; N7-C8-C10-C11 -154°,0.083
4,O1-C2-C3-C4 0°; C5-C6-N7-C8 -73°; C6-N7-C8-O9 1°; N7-C8-C10-C11 -25°,0.090
5,O1-C2-C3-C4 -127°; C5-C6-N7-C8 101°; C6-N7-C8-O9 0°; N7-C8-C10-C11 22°,0.099

## O=C[C@H]1CC[C@H](N[C@H](OC(=O)c2ccccc2)n2ncnn2)CN1

conformer,shape,ΔE (eV)
1,O1-C2-C3-C4 17°; C5-C6-N7-C8 98°; C6-N7-C8-O9 65°; N7-C8-O9-C10 163°; C8-O9-C10-O11 -4°; C2 on C3 axial; N7 on C6 axial,0.000
2,O1-C2-C3-C4 -123°; C5-C6-N7-C8 165°; C6-N7-C8-O9 -63°; N7-C8-O9-C10 103°; C8-O9-C10-O11 -1°,0.073
3,O1-C2-C3-C4 -120°; C5-C6-N7-C8 172°; C6-N7-C8-O9 -52°; N7-C8-O9-C10 -52°; C8-O9-C10-O11 -3°; C2 on C3 axial; N7 on C6 axial,0.101
4,O1-C2-C3-C4 16°; C5-C6-N7-C8 76°; C6-N7-C8-O9 -164°; N7-C8-O9-C10 164°; C8-O9-C10-O11 -3°; C2 on C3 axial; N7 on C6 axial,0.150
5,O1-C2-C3-C4 9°; C5-C6-N7-C8 86°; C6-N7-C8-O9 -68°; N7-C8-O9-C10 104°; C8-O9-C10-O11 -1°,0.167

## O=C[C@H]1CC[C@H](N[C@@H](OC(=O)c2ccccc2)n2ncnn2)CN1

conformer,shape,ΔE (eV)
1,O1-C2-C3-C4 -136°; C5-C6-N7-C8 143°; C6-N7-C8-O9 68°; N7-C8-O9-C10 -103°; C8-O9-C10-O11 -1°; C2 on C3 axial; N7 on C6 axial,0.000
2,O1-C2-C3-C4 13°; C5-C6-N7-C8 70°; C6-N7-C8-O9 65°; N7-C8-O9-C10 -108°; C8-O9-C10-O11 0°; C2 on C3 equatorial; N7 on C6 equatorial,0.045
3,O1-C2-C3-C4 -108°; C5-C6-N7-C8 80°; C6-N7-C8-O9 -51°; N7-C8-O9-C10 -73°; C8-O9-C10-O11 -3°; C2 on C3 equatorial; N7 on C6 equatorial,0.101
4,O1-C2-C3-C4 11°; C5-C6-N7-C8 100°; C6-N7-C8-O9 -45°; N7-C8-O9-C10 -163°; C8-O9-C10-O11 2°; C2 on C3 equatorial; N7 on C6 equatorial,0.146
5,O1-C2-C3-C4 -106°; C5-C6-N7-C8 -45°; C6-N7-C8-O9 175°; N7-C8-O9-C10 -157°; C8-O9-C10-O11 1°; C2 on C3 equatorial; N7 on C6 equatorial,0.161

## O=C[C@H]1CC[C@@H](N[C@@H](OC(=O)c2ccccc2)n2ncnn2)CN1

conformer,shape,ΔE (eV)
1,O1-C2-C3-C4 17°; C5-C6-N7-C8 -165°; C6-N7-C8-O9 64°; N7-C8-O9-C10 -104°; C8-O9-C10-O11 1°; C2 on C3 axial; N7 on C6 equatorial,0.000
2,O1-C2-C3-C4 17°; C5-C6-N7-C8 -97°; C6-N7-C8-O9 -68°; N7-C8-O9-C10 -89°; C8-O9-C10-O11 -4°; C2 on C3 axial; N7 on C6 equatorial,0.109
3,O1-C2-C3-C4 19°; C5-C6-N7-C8 44°; C6-N7-C8-O9 63°; N7-C8-O9-C10 -129°; C8-O9-C10-O11 -7°; C2 on C3 axial; N7 on C6 equatorial,0.111
4,O1-C2-C3-C4 17°; C5-C6-N7-C8 -144°; C6-N7-C8-O9 175°; N7-C8-O9-C10 -79°; C8-O9-C10-O11 3°; C2 on C3 axial; N7 on C6 equatorial,0.137
5,O1-C2-C3-C4 17°; C5-C6-N7-C8 -61°; C6-N7-C8-O9 -174°; N7-C8-O9-C10 -77°; C8-O9-C10-O11 3°; C2 on C3 axial; N7 on C6 equatorial,0.159